**Interaction energies of methane (C) and isobutane (CC(C)C), C···C (calculated, gas phase, molecules kept rigid in the shapes that they have in contact, zero with the same shapes far apart, ±0.1 kcal/mol)**

distance (Å): energy (kcal/mol)
- 3.39: -0.3
- 3.59: -0.9
- 3.79: -1.0
- 3.99: -0.9
- 4.19: -0.8
- 4.49: -0.6
- 4.79: -0.4
- 5.29: -0.2
- 5.79: -0.1
- 6.79: -0.1
- 7.79: 0.0
- 9.79: 0.0